# Isomers (calculated, gas phase, 298.15 K)

## C9H11NOS (±0.01 eV)

| isomer | ΔH relative to the lowest isomer listed (eV) |
| --- | --- |
| C=C[C@@H](S/C=C/C#CC)C(N)=O | 0.064 |
| C=C[C@@H](S/C=C\C#CC)C(N)=O | 0.000 |

## C6H13OPS (±0.008 eV)

| isomer | ΔH relative to the lowest isomer listed (eV) |
| --- | --- |
| C=C[C@@H](P(C)C)[S@](C)=O | 0.000 |
| C=C[C@@H](P(C)C)[S@@](C)=O | 0.015 |

## C8H10O3 (±0.02 eV)

| isomer | ΔH relative to the lowest isomer listed (eV) |
| --- | --- |
| COCC(=O)Cc1ccco1 | 0.611 |
| CC#CCC(=O)CCC(=O)O | 0.126 |
| C#CCCC(=O)CCC(=O)O | 0.240 |
| O=C(CCO)Cc1ccco1 | 0.000 |
| CC#CCC(=O)COC(C)=O | 0.605 |